## Effects of one substituent, computed (gas phase, 298.15 K, machine-learned potential, ±0.5 kcal/mol)

### Bond dissociation enthalpy

substituent	molecule	product	bond dissociation enthalpy (kcal/mol)
H	COCOCc1ccco1	COCO[CH]c1ccco1 + [H]	84.1
methyl	CCOCOCc1ccco1	CCOCO[CH]c1ccco1 + [H]	83.4
carboxy	O=C(O)COCOCc1ccco1	O=C(O)COCO[CH]c1ccco1 + [H]	86.8
vinyl	C=CCOCOCc1ccco1	C=CCOCO[CH]c1ccco1 + [H]	85.5
allyl	C=CCCOCOCc1ccco1	C=CCCOCO[CH]c1ccco1 + [H]	84.1

### Deprotonation enthalpy

substituent	molecule	product	deprotonation enthalpy (kcal/mol)
hydroxymethyl	N#Cc1cc(CO)[nH]n1	N#Cc1cc(CO)[n-]n1	328.9
ethynyl	C#Cc1cc(C#N)n[nH]1	C#Cc1cc(C#N)n[n-]1	328.1
formyl	N#Cc1cc(C=O)[nH]n1	N#Cc1cc(C=O)[n-]n1	322.1
trifluoromethyl	N#Cc1cc(C(F)(F)F)[nH]n1	N#Cc1cc(C(F)(F)F)[n-]n1	320.9
hydroxy	N#Cc1cc(O)[nH]n1	N#Cc1cc(O)[n-]n1	329.7

substituent	molecule	product	deprotonation enthalpy (kcal/mol)
chloro	NC(=O)COC(=O)CCl	NC(=O)[CH-]OC(=O)CCl	361.6
methoxycarbonyl	COC(=O)CC(=O)OCC(N)=O	COC(=O)CC(=O)O[CH-]C(N)=O	369.5
dimethoxyphosphoryloxy	COP(=O)(OC)OCC(=O)OCC(N)=O	COP(=O)(OC)OCC(=O)O[CH-]C(N)=O	367.9
carbamoyl	NC(=O)COC(=O)CC(N)=O	NC(=O)[CH-]OC(=O)CC(N)=O	356.4
hydroxy	NC(=O)COC(=O)CO	NC(=O)[CH-]OC(=O)CO	362.0